Bond lengths and angles, calculated (isolated molecules, atoms numbered as in the SMILES, hydrogens last)

**ONc1cncnc1C(F)F**

| bond | length (Å) |
| --- | --- |
| O1-N2 | 1.419 |
| N2-C3 | 1.398 |
| C3:C4 | 1.395 |
| C4:N5 | 1.331 |
| N5:C6 | 1.330 |
| C6:N7 | 1.331 |
| N7:C8 | 1.330 |
| C8-C9 | 1.502 |
| C9-F10 | 1.356 |
| C9-F11 | 1.367 |
| C8:C3 | 1.398 |

| angle | value (degrees) |
| --- | --- |
| O1-N2-C3 | 111.4 |
| N2-C3-C4 | 122.6 |
| N2-C3-C8 | 121.6 |
| C4-C3-C8 | 115.7 |
| C3-C4-N5 | 122.3 |
| C4-N5-C6 | 116.8 |
| N5-C6-N7 | 126.1 |
| C6-N7-C8 | 116.8 |
| N7-C8-C9 | 114.9 |
| N7-C8-C3 | 122.3 |
| C9-C8-C3 | 122.8 |
| C8-C9-F10 | 110.6 |
| C8-C9-F11 | 110.3 |
| F10-C9-F11 | 106.3 |

**ONc1cnnc([C@@H](F)CC[C@@]2(O)CCCN2)c1**

| bond | length (Å) |
| --- | --- |
| O1-N2 | 1.413 |
| N2-C3 | 1.394 |
| C3:C4 | 1.404 |
| C4:N5 | 1.320 |
| N5:N6 | 1.336 |
| N6:C7 | 1.331 |
| C7-C8 | 1.506 |
| C8-F9 | 1.395 |
| C8-C10 | 1.522 |
| C10-C11 | 1.526 |
| C11-C12 | 1.526 |
| C12-O13 | 1.427 |
| C12-C14 | 1.547 |
| C14-C15 | 1.537 |
| C15-C16 | 1.530 |
| C16-N17 | 1.467 |
| C7:C18 | 1.395 |
| C18:C3 | 1.377 |
| N17-C12 | 1.457 |

| angle | value (degrees) |
| --- | --- |
| O1-N2-C3 | 112.4 |
| N2-C3-C4 | 118.8 |
| N2-C3-C18 | 124.0 |
| C4-C3-C18 | 117.1 |
| C3-C4-N5 | 123.6 |
| C4-N5-N6 | 119.5 |
| N5-N6-C7 | 119.4 |
| N6-C7-C8 | 115.0 |
| N6-C7-C18 | 123.9 |
| C8-C7-C18 | 121.1 |
| C7-C8-F9 | 108.1 |
| C7-C8-C10 | 113.1 |
| F9-C8-C10 | 107.1 |
| C8-C10-C11 | 116.4 |